Heats of reaction, calculated (isolated molecules, 298.15 K, ±3 kJ/mol)

reaction: reaction enthalpy (kJ/mol); Gibbs energy of reaction (kJ/mol); log10 K
CC(=O)c1c[nH]c(C=O)n1 + ClCl -> CC(=O)c1nc(C=O)[nH]c1Cl + Cl: -100.7; -98.6; 17.3
CC(=O)c1c[nH]c(C=O)n1 + O -> CC(O)(O)c1c[nH]c(C=O)n1: -8.3; 41.7; -7.3
CC(=O)c1c[nH]c(C=O)n1 + O -> CC(=O)c1c[nH]c(C(O)O)n1: -15.5; 31.2; -5.5
CC(=O)c1c[nH]c(C=O)n1 + NO -> CC(=NO)c1c[nH]c(C=O)n1 + O: -46.1; -37.1; 6.5
CC(=O)c1c[nH]c(C=O)n1 + OO -> CC(=O)c1c[nH]c(C(=O)O)n1 + O: -360.5; -354.2; 62.0
CC(=O)c1c[nH]c(C=O)n1 + CN -> CN=C(C)c1c[nH]c(C=O)n1 + O: -4.3; 0.1; -0.0
CC(=O)c1c[nH]c(C=O)n1 + C#N -> CC(=O)c1c[nH]c(C(O)C#N)n1: -32.9; 12.6; -2.2
CC(=O)c1c[nH]c(C=O)n1 + C#N -> CC(O)(C#N)c1c[nH]c(C=O)n1: -29.0; 19.8; -3.5
CN(C)COCOCc1ccco1 + C -> COCOCN(C)C + Cc1ccco1: 14.0; 1.2; -0.2
CN(C)COCOCc1ccco1 + ClCl -> CN(C)COC(Cl)OCc1ccco1 + Cl: -133.4; -129.8; 22.7
CN(C)COCOCc1ccco1 + O[N+](=O)[O-] -> CN(C)COCOCc1occc1[N+](=O)[O-] + O: -120.1; -110.5; 19.4
CN(C)COCOCc1ccco1 + O[N+](=O)[O-] -> CN(C)COCOCc1cc([N+](=O)[O-])co1 + O: -111.6; -105.1; 18.4
CN(C)COCOCc1ccco1 + ClCl -> CN(C)COCOCc1ccc(Cl)o1 + Cl: -109.0; -106.4; 18.6
CN(C)COCOCc1ccco1 + ClCl -> CN(C)COCOC(Cl)c1ccco1 + Cl: -129.2; -125.9; 22.1
CN(C)COCOCc1ccco1 + ClCl -> CN(C)COCOCc1cc(Cl)co1 + Cl: -110.4; -106.5; 18.7
O=Cc1ccc2ccc(CO)nc2c1 + O -> OCc1ccc2ccc(C(O)O)cc2n1: -14.5; 33.1; -5.8
O=Cc1ccc2ccc(CO)nc2c1 + O[N+](=O)[O-] -> O=Cc1ccc2ccc(CO)nc2c1[N+](=O)[O-] + O: -88.0; -83.5; 14.6
O=Cc1ccc2ccc(CO)nc2c1 + ClCl -> O=Cc1cc(Cl)c2ccc(CO)nc2c1 + Cl: -119.3; -117.1; 20.5
O=Cc1ccc2ccc(CO)nc2c1 + O[N+](=O)[O-] -> O=Cc1ccc2c([N+](=O)[O-])cc(CO)nc2c1 + O: -98.3; -93.1; 16.3
O=Cc1ccc2ccc(CO)nc2c1 + ClCl -> O=Cc1ccc2ccc(CO)nc2c1Cl + Cl: -107.1; -104.5; 18.3
O=Cc1ccc2ccc(CO)nc2c1 + CN -> CN=Cc1ccc2ccc(CO)nc2c1 + O: -24.7; -19.1; 3.4
O=Cc1ccc2ccc(CO)nc2c1 + NO -> OCc1ccc2ccc(C=NO)cc2n1 + O: -54.5; -48.9; 8.6
O=Cc1ccc2ccc(CO)nc2c1 + C -> CO + Cc1ccc2ccc(C=O)cc2n1: 27.7; 16.7; -2.9